Reaction enthalpies from bond strengths (computed, isolated molecules, 298.15 K, bond dissociation enthalpies in kcal/mol, from a machine-learned potential, ±0.6 kcal/mol):

CS(=O)(=O)CCc1cccc([N+](=O)[O-])c1 + F → CS(=O)(=O)CF + Cc1cccc([N+](=O)[O-])c1: ΔH 18.4 kcal/mol
  broken: C-C in CS(=O)(=O)CCc1cccc([N+](=O)[O-])c1 81.4, F-H in F 136.3
  formed: C-F in CS(=O)(=O)CF 109.1, C-H in Cc1cccc([N+](=O)[O-])c1 90.2

CS(=O)(=O)c1cccc(CCC#N)c1 + CCl → CCCC#N + CS(=O)(=O)c1cccc(Cl)c1: ΔH 1.1 kcal/mol
  broken: C-C in CS(=O)(=O)c1cccc(CCC#N)c1 105.2, C-Cl in CCl 83.6
  formed: C-C in CCCC#N 91.3, C-Cl in CS(=O)(=O)c1cccc(Cl)c1 96.4

CS(=O)(=O)c1cccc(CCC(N)=O)c1 + Br → CS(=O)(=O)c1cccc(CBr)c1 + CC(N)=O: ΔH 6.6 kcal/mol
  broken: C-C in CS(=O)(=O)c1cccc(CCC(N)=O)c1 76.3, Br-H in Br 87.2
  formed: C-Br in CS(=O)(=O)c1cccc(CBr)c1 58.4, C-H in CC(N)=O 98.5